Reaction enthalpies from bond strengths (calculated, gas phase, 298.15 K, bond dissociation enthalpies in kcal/mol, machine-learned potential, ±0.5 kcal/mol)

CC(C)(C)c1oc(Cl)cc1F + C (methane) -> Cc1cc(Cl)oc1C(C)(C)C + F (hydrogen fluoride); broken C-F in CC(C)(C)c1oc(Cl)cc1F 126.1, C-H in C (methane) 104.7; formed C-C in Cc1cc(Cl)oc1C(C)(C)C 107.2, F-H in F (hydrogen fluoride) 136.3; ΔH 230.8 - 243.5 = -12.7 kcal/mol